Electron affinities of radicals, computed (gas phase, 298.15 K, ±0.02 eV):

radical: anion, electron affinity (eV)
C#Cc1ccc([O])cc1Cl: C#Cc1ccc([O-])cc1Cl, 2.854
CC#CC1COC(=O)[C]1C(=O)OC: CC#CC1COC(=O)[C-]1C(=O)OC, 2.865
[C]#Cc1ccc(O)cc1Cl: [C-]#Cc1ccc(O)cc1Cl, 3.218